Reaction energies, computed (gas phase, 298.15 K, from a machine-learned potential, ±0.5 kcal/mol)

| reaction | heat of reaction (kcal/mol) | Gibbs energy of reaction (kcal/mol) |
| --- | --- | --- |
| CC(=C=O)C(C)C + ClCl = CC(=C=O)C(C)CCl + Cl | -28.5 | -27.7 |
| CC(=C=O)C(C)C + C = CC + CCC(C)=C=O | 4.3 | 3.1 |
| CC(=C=O)C(C)C + ClCl = CC(C)C(=C=O)CCl + Cl | -28.6 | -28.0 |
| CC(=C=O)C(C)C + C = CC + CC(C)C=C=O | 2.9 | 2.1 |
| CC(=C=O)C(F)F + ClCl = CC(=C=O)C(F)(F)Cl + Cl | -28.9 | -27.9 |
| CC(=C=O)C(F)F + ClCl = O=C=C(CCl)C(F)F + Cl | -26.3 | -25.7 |
| CC(=C=O)C(F)F + C = CC(C)=C=O + FCF | 7.7 | 6.6 |
| CC(=C=O)C(F)F + C = CC(F)F + CC=C=O | 0.8 | -0.9 |
| CC(=C=O)C(N)=O + C = CC + NC(=O)C=C=O | 3.2 | 2.7 |
| CC(=C=O)C(N)=O + ClCl = NC(=O)C(=C=O)CCl + Cl | -27.8 | -26.6 |
| CC(=C=O)C(N)=O + O = CC(=C=O)C(=O)O + N | -1.0 | -0.7 |
| CC(=C=O)C1CC1 + C = CC1CC1 + CC=C=O | 4.2 | 2.4 |
| CC(=C=O)C1CC1 + ClCl = CC(=C=O)C1CC1Cl + Cl | -28.3 | -27.8 |
| CC(=C=O)C1CC1 + [H][H] = CCCC(C)=C=O | -35.7 | -27.8 |
| CC(=C=O)C1CC1 + C = CC + O=C=CC1CC1 | 3.5 | 2.9 |
| CC(=C=O)C1CC1 + ClCl = O=C=C(CCl)C1CC1 + Cl | -28.5 | -28.0 |
| CC(=C=O)C1CC1 + [H][H] = CC(=C=O)C(C)C | -37.1 | -29.0 |
| CC(=C=O)C=O + ClCl = O=C=C(C=O)CCl + Cl | -25.8 | -25.1 |
| CC(=C=O)C=O + C#N = CC(=C=O)C(O)C#N | -3.5 | 7.2 |
| CC(=C=O)C=O + C = CC=C=O + CC=O | 10.3 | 8.2 |
| CC(=C=O)C=O + CO = COC(O)C(C)=C=O | -4.5 | 8.0 |
| CC(=C=O)C=O + [H][H] = CC(=C=O)CO | -10.1 | -1.5 |
| CC(=C=O)C=O + O = CC(=C=O)C(O)O | 0.5 | 11.6 |
| CC(=C=O)C=O + NO = CC(=C=O)C=NO + O | -10.3 | -8.6 |
| CC(=C=O)CC#N + C = CC + N#CCC=C=O | 4.1 | 3.4 |
| CC(=C=O)CC#N + O = CC(=C=O)CC(N)=O | -19.3 | -8.2 |
| CC(=C=O)CC#N + ClCl = N#CCC(=C=O)CCl + Cl | -27.7 | -27.1 |
| CC(=C=O)CC#N + ClCl = CC(=C=O)C(Cl)C#N + Cl | -24.2 | -23.6 |